Computed geometry (isolated molecules, Å, at the energy minimum):

22
C7H13FSi
H -0.7439 -1.7569 -0.8425
C 0.0187 1.1839 -2.0058
C 1.1422 -2.1741 1.1805
F 1.9925 -2.7534 2.0243
H 0.5703 2.5963 0.8906
C -0.1364 -1.8127 1.2751
H -2.4381 0.7011 1.1309
H 1.7712 1.3149 0.7732
H -2.8470 0.4946 -0.5720
H 1.5761 -2.4646 -0.9516
H -2.3785 2.0804 0.0368
Si -0.3879 0.6361 -0.2657
H 0.4921 1.2119 1.9800
H -0.8951 -1.8821 2.0377
C 1.3910 -1.6905 -0.2092
H 1.0632 0.9820 -2.2482
C -2.1779 1.0109 0.1176
H 2.1336 -0.8988 -0.3094
C 0.7152 1.5168 0.9573
H -0.6001 0.6652 -2.7394
C -0.1124 -1.2160 -0.1320
H -0.1487 2.2551 -2.1281

Structure: C[Si](C)(C)[C@@H]1C=C(F)C1